Geometry, computed (isolated molecules, Å, at the energy minimum):

26
C8H13NO4
C -2.019 0.078 -0.178
C 0.780 -0.323 3.761
H 0.820 0.751 3.594
O 2.412 -0.321 -3.018
H 2.500 1.611 -2.275
H -1.974 1.433 -1.767
H -2.077 -2.325 1.858
C 0.045 0.639 -1.462
N -0.715 -0.266 1.838
C -1.394 0.767 -1.141
H -0.061 0.562 -3.577
O -0.360 -2.232 2.884
O -2.483 -1.695 1.246
H 1.779 -0.743 3.658
H 2.239 1.423 -4.010
C -1.417 -0.937 0.750
H 2.285 -0.632 -2.117
C -0.133 -1.032 2.797
H 0.437 -0.521 4.773
H -0.320 0.638 1.647
H -3.083 0.215 -0.032
O 0.841 0.152 -0.674
C 0.478 1.137 -2.819
H -0.703 -1.576 0.223
H 0.147 2.175 -2.923
C 1.976 1.022 -3.033

Structure: CC(=O)N[C@@H](O)/C=C\C(=O)CCO

24
C7H11NO4S
H 1.071 3.093 -3.867
H 0.565 -0.336 1.589
H 2.777 2.853 -3.375
H -1.986 0.693 -1.338
O -1.573 -2.306 2.768
C -0.557 -1.627 2.730
C -0.333 1.079 -2.668
H -1.119 -2.218 0.203
O -0.945 1.704 -3.498
S 1.505 0.926 -2.978
H 1.236 -0.881 3.701
C 1.736 2.705 -3.100
C 0.312 -1.403 3.937
H 1.532 3.148 -2.128
O -2.284 -0.588 0.620
O 2.241 0.480 -1.766
H 0.542 -2.368 4.379
H -2.685 -1.125 1.314
H -0.253 -0.827 4.667
C -0.953 0.421 -1.515
C -0.340 -0.482 -0.742
N -0.162 -1.030 1.574
H 0.690 -0.761 -0.917
C -1.019 -1.148 0.410

Structure: CC(=O)N[C@@H](O)/C=C/C(=O)[S@@](C)=O

24
C7H11NO4S
C -1.705 0.162 0.174
S -1.805 -1.349 2.680
O 2.312 1.463 -2.703
C 0.426 0.855 -0.892
C 2.330 0.318 -2.275
C -2.531 -0.414 1.236
H 0.953 1.731 -0.500
H -1.886 0.802 3.705
C -0.368 0.229 0.207
O -0.322 -1.303 2.731
H -2.261 0.569 -0.661
H 3.368 -1.580 -2.113
O -0.414 1.241 -1.942
H 4.275 -0.255 -2.877
H -2.158 -0.536 4.855
C 3.299 -0.719 -2.773
H 2.977 -1.049 -3.759
H 0.187 -0.171 1.045
H -3.479 -0.036 3.755
O -3.738 -0.385 1.238
C -2.404 -0.140 3.873
H 0.157 1.710 -2.563
H 1.339 -1.061 -1.120
N 1.450 -0.082 -1.317

Structure: CC(=O)N[C@@H](O)/C=C/C(=O)[S@](C)=O

24
C7H11NO4S
O 2.384 -1.359 1.795
H 2.453 -0.570 2.350
H 1.404 -1.873 0.123
H -3.973 -0.162 -2.735
H 1.646 0.135 -0.887
C 2.183 2.536 -0.046
H 2.203 2.331 -1.114
C 1.912 1.311 0.782
C -1.138 -1.070 0.853
H 1.412 3.273 0.168
H -2.970 0.732 -1.560
C -3.021 -0.137 -2.213
C 1.402 -1.064 0.849
O -3.902 -1.445 -0.075
H -2.075 -1.031 1.389
N 1.712 0.154 0.114
C 0.037 -0.970 1.495
O -0.348 -1.222 -1.415
S -2.953 -1.624 -1.198
O 1.885 1.347 2.009
H 3.139 2.955 0.260
H 0.039 -0.834 2.569
C -1.238 -1.252 -0.593
H -2.193 -0.161 -2.918

Structure: CC(=O)N[C@@H](O)/C=C\C(=O)[S@](C)=O

31
C9H17NO3Si
H 1.871 2.128 -3.162
Si -1.951 -1.338 1.088
H 3.636 2.456 0.962
C -0.051 -0.577 -1.029
H -0.143 -1.626 -1.289
H -1.879 -0.120 3.227
N 1.777 2.030 -0.726
H 4.914 2.512 -0.273
C -3.258 -1.793 -0.165
C 3.071 1.781 -1.022
H -0.553 -3.371 0.777
O 0.969 2.380 -2.913
H -3.988 -2.473 0.277
H 1.480 2.121 0.231
H -2.824 -2.291 -1.032
H 0.987 -0.151 -2.802
C -1.010 -2.859 1.625
H -0.220 -2.605 2.331
H -3.376 -1.051 3.080
H -1.682 -3.566 2.115
H -3.793 -0.911 -0.517
O 3.421 1.440 -2.149
C -2.666 -0.425 2.538
O -0.440 0.936 0.754
H -3.185 0.475 2.210
H 4.412 0.965 0.397
C -0.694 -0.154 0.239
H -0.189 2.150 -1.289
C 4.061 1.951 0.098
C 0.730 1.738 -1.697
C 0.573 0.246 -1.884

Structure: CC(=O)N[C@@H](O)/C=C\C(=O)[Si](C)(C)C

21
C7H10O4
C 0.995 -0.648 0.282
H -0.011 1.171 1.009
C -3.509 0.538 -0.525
C -1.045 0.304 -0.617
O 3.508 -1.303 2.483
H -3.630 -0.240 -1.278
C 3.094 -1.096 1.387
H -4.340 1.237 -0.625
H -3.547 0.083 0.463
C -2.182 1.264 -0.707
H -1.045 -0.515 -1.327
H 3.422 -2.380 -0.266
H -2.755 2.859 0.242
H 3.638 -0.682 -0.650
C 3.805 -1.436 0.113
C -0.061 0.379 0.279
H 4.861 -1.530 0.341
H -2.159 1.713 -1.709
O -1.999 2.270 0.273
O 1.068 -1.598 -0.451
O 1.891 -0.391 1.282

Structure: CC(=O)OC(=O)/C=C/[C@@H](C)O